Conformers, calculated (isolated molecules, atoms numbered as in the SMILES, hydrogens last, machine-learned potential, ±0.1 kcal/mol)

**CSc1ccc(S)nn1**

| conformer | shape | energy above the lowest (kcal/mol) |
| --- | --- | --- |
| 1 | C1-S2-C3-C4 -180°; C5-C6-S7-H15 -180° | 0.00 |
| 2 | C1-S2-C3-C4 -179°; C5-C6-S7-H15 0° | 1.51 |

**Clc1ccc(C2CC2)nn1**

| conformer | shape | energy above the lowest (kcal/mol) |
| --- | --- | --- |
| 1 | C4-C5-C6-C7 -146° | 0.00 |
| 2 | C4-C5-C6-C7 35° | 1.23 |

**Clc1ccc(Cc2ccccc2)nn1**

| conformer | shape | energy above the lowest (kcal/mol) |
| --- | --- | --- |
| 1 | C4-C5-C6-C7 -64°; C5-C6-C7-C8 -66° | 0.00 |
| 2 | C4-C5-C6-C7 72°; C5-C6-C7-C8 63° | 0.01 |

**FC(F)(F)c1ccc(S)nn1**

| conformer | shape | energy above the lowest (kcal/mol) |
| --- | --- | --- |
| 1 | F1-C2-C5-C6 120°; C7-C8-S9-H14 180° | 0.00 |
| 2 | F1-C2-C5-C6 38°; C7-C8-S9-H14 0° | 1.89 |

**N#Cc1ccc(C=O)nn1**

| conformer | shape | energy above the lowest (kcal/mol) |
| --- | --- | --- |
| 1 | C5-C6-C7-O8 0° | 0.00 |
| 2 | C5-C6-C7-O8 180° | 5.66 |

**N#Cc1ccc(CO)nn1**

| conformer | shape | energy above the lowest (kcal/mol) |
| --- | --- | --- |
| 1 | C5-C6-C7-O8 -180°; C6-C7-O8-H15 0°; hydrogen bond O8-H···N9 2.00 Å | 0.00 |
| 2 | C5-C6-C7-O8 0°; C6-C7-O8-H15 -180° | 0.40 |
| 3 | C5-C6-C7-O8 -69°; C6-C7-O8-H15 -70° | 1.37 |